Calculated positions (Å) and forces (kcal/mol/Å, ±0.2), a distorted molecule. Atoms in the order of the SMILES, hydrogens last

**COCC(=O)/C=C/Br**

Energy above the relaxed shape: 100.2 kcal/mol

atom  x (Å)   y (Å)   z (Å)   Fx (kcal/mol/Å)  Fy (kcal/mol/Å)  Fz (kcal/mol/Å)
C1    1.304   -2.132  0.689   -328.2           -176.3           -185.8
O2    0.524   -1.164  -0.001  18.6             28.1             67.8
C3    0.415   -0.093  0.980   -0.2             40.2             -46.0
C4    -0.380  1.057   0.192   91.7             109.5            358.0
O5    -0.511  2.177   0.995   6.9              -103.0           -82.0
C6    -0.730  0.997   -1.011  -125.1           5.8              -259.5
C7    -1.471  2.047   -1.629  22.2             -52.9            2.8
Br8   -2.229  1.893   -3.463  21.1             4.9              51.0
H9    2.107   -1.904  0.907   323.3            102.5            82.7
H10   1.304   -3.011  -0.189  14.1             43.3             58.0
H11   0.762   -2.582  1.488   -11.3            -2.1             19.6
H12   1.426   0.339   1.325   -26.1            -11.9            -26.4
H13   -0.003  -0.373  1.963   -15.9            -4.1             -17.8
H14   -0.734  0.003   -1.471  10.6             12.9             -7.2
H15   -1.678  2.922   -1.016  -1.7             3.3              -15.2